# Conformers, calculated (isolated molecules, atoms numbered as in the SMILES, hydrogens last, from a machine-learned potential, ±0.1 kcal/mol)

## [SiH3]C/N=C\CCl

conformer,shape,ΔE (kcal/mol)
1,Si1-C2-N3-C4 -95°; N3-C4-C5-Cl6 -92°,0.00
2,Si1-C2-N3-C4 91°; N3-C4-C5-Cl6 -137°,0.23
3,Si1-C2-N3-C4 89°; N3-C4-C5-Cl6 -130°,0.28

## C#CCC[P@H]C(=O)OC

conformer,shape,ΔE (kcal/mol)
1,C2-C3-C4-P5 -63°; C3-C4-P5-C6 -83°; C4-P5-C6-O7 28°; P5-C6-O8-C9 -176°,0.00
2,C2-C3-C4-P5 179°; C3-C4-P5-C6 53°; C4-P5-C6-O7 -141°; P5-C6-O8-C9 175°,0.01
3,C2-C3-C4-P5 64°; C3-C4-P5-C6 54°; C4-P5-C6-O7 -144°; P5-C6-O8-C9 174°,0.04
4,C2-C3-C4-P5 -60°; C3-C4-P5-C6 84°; C4-P5-C6-O7 43°; P5-C6-O8-C9 -175°,0.19
5,C2-C3-C4-P5 178°; C3-C4-P5-C6 178°; C4-P5-C6-O7 35°; P5-C6-O8-C9 -175°,0.64

## CCC[C@](O)(C#N)S(C)(=O)=O

conformer,shape,ΔE (kcal/mol)
1,C1-C2-C3-C4 -179°; C2-C3-C4-O5 59°; C3-C4-O5-H19 68°; C3-C4-S8-C9 170°; hydrogen bond O5-H···O10 2.27 Å,0.00
2,C1-C2-C3-C4 -178°; C2-C3-C4-O5 163°; C3-C4-O5-H19 66°; C3-C4-S8-C9 173°; hydrogen bond O5-H···O10 2.27 Å,1.01
3,C1-C2-C3-C4 180°; C2-C3-C4-O5 61°; C3-C4-O5-H19 165°; C3-C4-S8-C9 82°; hydrogen bond O5-H···O11 2.20 Å,1.06
4,C1-C2-C3-C4 175°; C2-C3-C4-O5 -56°; C3-C4-O5-H19 75°; C3-C4-S8-C9 162°; hydrogen bond O5-H···O10 2.21 Å,1.09
5,C1-C2-C3-C4 -180°; C2-C3-C4-O5 65°; C3-C4-O5-H19 176°; C3-C4-S8-C9 -55°,1.54